# Dissociation curves (calculated, isolated molecules, molecules kept rigid in the shapes that they have in contact, zero with the same shapes far apart, ±0.1 kcal/mol)

## fluoride, [F-] and toluene, Cc1ccccc1, F···H

| distance (Å) | interaction energy (kcal/mol) |
| --- | --- |
| 1.42 | -13.0 |
| 1.62 | -18.0 |
| 1.82 | -19.1 |
| 2.02 | -18.5 |
| 2.22 | -17.0 |
| 2.52 | -14.4 |
| 2.82 | -11.9 |
| 3.32 | -8.4 |
| 3.82 | -6.0 |
| 4.82 | -3.3 |
| 5.82 | -1.8 |
| 7.82 | -0.7 |

## FC1CCC1 and toluene, Cc1ccccc1, C···C

| distance (Å) | interaction energy (kcal/mol) |
| --- | --- |
| 3.22 | -2.0 |
| 3.42 | -3.7 |
| 3.62 | -4.1 |
| 3.82 | -3.9 |
| 4.02 | -3.4 |
| 4.32 | -2.6 |
| 4.62 | -2.0 |
| 5.12 | -1.2 |
| 5.62 | -0.8 |
| 6.62 | -0.4 |
| 7.62 | -0.2 |
| 9.62 | -0.1 |